Enthalpies of isomers (calculated, gas phase, 298.15 K)

C8H18N2 (±0.2 kcal/mol)

isomer	relative enthalpy (kcal/mol)
CC(C)C/C=N/CN(C)C	0.0
CC(C)C/C=N\CN(C)C	3.0

C9H8FNO3 (±0.6 kcal/mol)

isomer	relative enthalpy (kcal/mol)
O=[N+]([O-])c1ccc([C@H]2O[C@@H]2CF)cc1	95.3
C#Cc1cc(F)c(OCNC(C)=O)o1	69.1
O=[N+]([O-])/C=C(\O)Cc1ccc(F)cc1	70.6
O=[N+]([O-])CO/C=C\c1ccc(F)cc1	90.5
O=C1NC(=O)[C@H](c2ccco2)[C@H]1CF	0.0

C16H17N (±0.7 kcal/mol)

isomer	relative enthalpy (kcal/mol)
c1ccc2c(c1)CCC[C@H]2Cc1ccncc1	0.0
C(=N\C1CCCC1)/c1cccc2ccccc12	8.2

C8H13NO (±0.2 kcal/mol)

isomer	relative enthalpy (kcal/mol)
C=CC/C(CC(=C)C)=N/O	0.0
C=CC/C(CC(=C)C)=N\O	0.0

C6H10O3S (±0.5 kcal/mol)

isomer	relative enthalpy (kcal/mol)
CSC(=O)CC(=O)CCO	0.0
C=C[C@H](O)C(=O)OCSC	14.4
CC(C)C(=O)C(=O)[S@](C)=O	28.4

C5H13NS (±0.3 kcal/mol)

isomer	relative enthalpy (kcal/mol)
CC[C@H](N)CSC	0.0
NCCCCCS	2.8
CSCCCCN	4.2

C6H9FO3 (±0.2 kcal/mol)

isomer	relative enthalpy (kcal/mol)
O=C(O)C/C=C/OCCF	0.0
O=C(O)C/C=C\OCCF	0.9

C12H25N5O4S (±0.3 kcal/mol)

isomer	relative enthalpy (kcal/mol)
C=CCO[C@](C)(N)[C@]1(SC)N[C@@H](NN)O[C@]1(CO)NC(C)=O	0.0
C=CCO[C@](C)(N)[C@@]1(SC)N[C@H](NN)O[C@]1(CO)NC(C)=O	2.9
C=CCO[C@](C)(N)[C@]1(SC)N[C@@H](NN)O[C@@]1(CO)NC(C)=O	3.8
C=CCO[C@](C)(N)[C@]1(SC)N[C@H](NN)O[C@]1(CO)NC(C)=O	4.3